## Vibrations of CC(C)(C)[C@@](N)(O)CC=O, C7H15NO2, computed (isolated molecules, harmonic)

Harmonic vibrations (cm^-1): 76, 95, 150, 175, 227, 249, 260, 273, 297, 325, 351, 364, 377, 403, 418, 497, 503, 513, 533, 642, 731, 825, 837, 892, 932, 954, 957, 965, 972, 995, 1042, 1046, 1120, 1172, 1236, 1263, 1270, 1281, 1303, 1351, 1396, 1400, 1422, 1426, 1434, 1460, 1492, 1499, 1503, 1512, 1519, 1535, 1676, 1766, 2945, 3034, 3036, 3040, 3052, 3093, 3103, 3104, 3108, 3127, 3127, 3140, 3513, 3594, 3782
Zero-point energy: 578.5 kJ/mol
Entropy at 298.15 K (vibrations below 60 cm^-1 counted as 60): 429.7 J/(mol K)
Rotational constants (GHz): 2.262, 0.917, 0.892